# Computed enthalpies of homolysis (isolated molecules, 298.15 K, some bonds left out, ±0.02 eV)

## CP(C)CC(=O)C=C(O)S(C)=O

{"bond": "C-P", "radicals_formed": "methyl radical ([CH3]) + C[P]CC(=O)C=C(O)S(C)=O", "enthalpy_of_homolysis_ev": 3.232}
{"bond": "C-P", "radicals_formed": "C[P]C + [CH2]C(=O)C=C(O)S(C)=O", "enthalpy_of_homolysis_ev": 2.984}
{"bond": "C-C", "radicals_formed": "[CH2]P(C)C + CS(=O)C(O)=C[C]=O", "enthalpy_of_homolysis_ev": 3.593}
{"bond": "C-C", "radicals_formed": "CP(C)C[C]=O + [CH]=C(O)S(C)=O", "enthalpy_of_homolysis_ev": 4.516}
{"bond": "C-O", "radicals_formed": "CP(C)CC(=O)C=[C]S(C)=O + hydroxyl radical ([OH])", "enthalpy_of_homolysis_ev": 5.145}
{"bond": "C-S", "radicals_formed": "CP(C)CC(=O)C=C(O)[S]=O + methyl radical ([CH3])", "enthalpy_of_homolysis_ev": 2.306}
{"bond": "C-H", "radicals_formed": "[CH2]P(C)CC(=O)C=C(O)S(C)=O + hydrogen atom ([H])", "enthalpy_of_homolysis_ev": 4.218}
{"bond": "C-H", "radicals_formed": "CP(C)[CH]C(=O)C=C(O)S(C)=O + hydrogen atom ([H])", "enthalpy_of_homolysis_ev": 3.807}
{"bond": "C-H", "radicals_formed": "CP(C)CC(=O)[C]=C(O)S(C)=O + hydrogen atom ([H])", "enthalpy_of_homolysis_ev": 4.887}
{"bond": "O-H", "radicals_formed": "CP(C)CC(=O)C=C([O])S(C)=O + hydrogen atom ([H])", "enthalpy_of_homolysis_ev": 4.056}
{"bond": "C-H", "radicals_formed": "[CH2]S(=O)C(O)=CC(=O)CP(C)C + hydrogen atom ([H])", "enthalpy_of_homolysis_ev": 4.436}

## COC(=O)CC(C)(C)Cc1ccccc1

{"bond": "C-O", "radicals_formed": "methyl radical ([CH3]) + CC(C)(CC([O])=O)Cc1ccccc1", "enthalpy_of_homolysis_ev": 3.778}
{"bond": "C-O", "radicals_formed": "methoxy radical (C[O]) + CC(C)(C[C]=O)Cc1ccccc1", "enthalpy_of_homolysis_ev": 4.353}
{"bond": "C-C", "radicals_formed": "CO[C]=O + [CH2]C(C)(C)Cc1ccccc1", "enthalpy_of_homolysis_ev": 4.109}
{"bond": "C-C", "radicals_formed": "[CH2]C(=O)OC + C[C](C)Cc1ccccc1", "enthalpy_of_homolysis_ev": 3.631}
{"bond": "C-C", "radicals_formed": "COC(=O)C[C](C)Cc1ccccc1 + methyl radical ([CH3])", "enthalpy_of_homolysis_ev": 3.766}
{"bond": "C-C", "radicals_formed": "COC(=O)C[C](C)C + benzyl radical ([CH2]c1ccccc1)", "enthalpy_of_homolysis_ev": 3.271}
{"bond": "C-C", "radicals_formed": "[CH2]C(C)(C)CC(=O)OC + phenyl radical ([c]1ccccc1)", "enthalpy_of_homolysis_ev": 4.541}
{"bond": "C-H", "radicals_formed": "[CH2]OC(=O)CC(C)(C)Cc1ccccc1 + hydrogen atom ([H])", "enthalpy_of_homolysis_ev": 4.314}
{"bond": "C-H", "radicals_formed": "COC(=O)[CH]C(C)(C)Cc1ccccc1 + hydrogen atom ([H])", "enthalpy_of_homolysis_ev": 4.116}
{"bond": "C-H", "radicals_formed": "[CH2]C(C)(CC(=O)OC)Cc1ccccc1 + hydrogen atom ([H])", "enthalpy_of_homolysis_ev": 4.447}
{"bond": "C-H", "radicals_formed": "COC(=O)CC(C)(C)[CH]c1ccccc1 + hydrogen atom ([H])", "enthalpy_of_homolysis_ev": 4.037}
{"bond": "C-H", "radicals_formed": "COC(=O)CC(C)(C)Cc1[c]cccc1 + hydrogen atom ([H])", "enthalpy_of_homolysis_ev": 4.861}
{"bond": "C-H", "radicals_formed": "COC(=O)CC(C)(C)Cc1c[c]ccc1 + hydrogen atom ([H])", "enthalpy_of_homolysis_ev": 4.871}
{"bond": "C-H", "radicals_formed": "COC(=O)CC(C)(C)Cc1cc[c]cc1 + hydrogen atom ([H])", "enthalpy_of_homolysis_ev": 4.889}

## O=C(O)CCBCc1ccccc1

{"bond": "C-O", "radicals_formed": "O=[C]CCBCc1ccccc1 + hydroxyl radical ([OH])", "enthalpy_of_homolysis_ev": 4.793}
{"bond": "C-C", "radicals_formed": "[CH2]C(=O)O + [CH2]BCc1ccccc1", "enthalpy_of_homolysis_ev": 3.407}
{"bond": "C-B", "radicals_formed": "[CH2]CC(=O)O + [BH]Cc1ccccc1", "enthalpy_of_homolysis_ev": 4.502}
{"bond": "C-B", "radicals_formed": "[BH]CCC(=O)O + benzyl radical ([CH2]c1ccccc1)", "enthalpy_of_homolysis_ev": 4.042}
{"bond": "C-C", "radicals_formed": "[CH2]BCCC(=O)O + phenyl radical ([c]1ccccc1)", "enthalpy_of_homolysis_ev": 4.203}
{"bond": "O-H", "radicals_formed": "[O]C(=O)CCBCc1ccccc1 + hydrogen atom ([H])", "enthalpy_of_homolysis_ev": 4.767}
{"bond": "C-H", "radicals_formed": "O=C(O)[CH]CBCc1ccccc1 + hydrogen atom ([H])", "enthalpy_of_homolysis_ev": 4.032}
{"bond": "C-H", "radicals_formed": "O=C(O)C[CH]BCc1ccccc1 + hydrogen atom ([H])", "enthalpy_of_homolysis_ev": 4.037}
{"bond": "B-H", "radicals_formed": "O=C(O)CC[B]Cc1ccccc1 + hydrogen atom ([H])", "enthalpy_of_homolysis_ev": 4.552}
{"bond": "C-H", "radicals_formed": "O=C(O)CCB[CH]c1ccccc1 + hydrogen atom ([H])", "enthalpy_of_homolysis_ev": 3.623}
{"bond": "C-H", "radicals_formed": "O=C(O)CCBCc1[c]cccc1 + hydrogen atom ([H])", "enthalpy_of_homolysis_ev": 4.898}
{"bond": "C-H", "radicals_formed": "O=C(O)CCBCc1c[c]ccc1 + hydrogen atom ([H])", "enthalpy_of_homolysis_ev": 4.883}
{"bond": "C-H", "radicals_formed": "O=C(O)CCBCc1cc[c]cc1 + hydrogen atom ([H])", "enthalpy_of_homolysis_ev": 4.899}

## CC(C)C=CCCO

{"bond": "C-C", "radicals_formed": "methyl radical ([CH3]) + C[CH]C=CCCO", "enthalpy_of_homolysis_ev": 3.240}
{"bond": "C-C", "radicals_formed": "isopropyl radical (C[CH]C) + [CH]=CCCO", "enthalpy_of_homolysis_ev": 4.324}
{"bond": "C-C", "radicals_formed": "[CH]=CC(C)C + [CH2]CO", "enthalpy_of_homolysis_ev": 4.434}
{"bond": "C-C", "radicals_formed": "[CH2]C=CC(C)C + [CH2]O", "enthalpy_of_homolysis_ev": 3.181}
{"bond": "C-O", "radicals_formed": "[CH2]CC=CC(C)C + hydroxyl radical ([OH])", "enthalpy_of_homolysis_ev": 4.148}
{"bond": "C-H", "radicals_formed": "[CH2]C(C)C=CCCO + hydrogen atom ([H])", "enthalpy_of_homolysis_ev": 4.421}
{"bond": "C-H", "radicals_formed": "C[C](C)C=CCCO + hydrogen atom ([H])", "enthalpy_of_homolysis_ev": 3.611}
{"bond": "C-H", "radicals_formed": "CC(C)[C]=CCCO + hydrogen atom ([H])", "enthalpy_of_homolysis_ev": 4.709}
{"bond": "C-H", "radicals_formed": "CC(C)C=[C]CCO + hydrogen atom ([H])", "enthalpy_of_homolysis_ev": 4.697}
{"bond": "C-H", "radicals_formed": "CC(C)C=C[CH]CO + hydrogen atom ([H])", "enthalpy_of_homolysis_ev": 3.805}
{"bond": "C-H", "radicals_formed": "CC(C)C=CC[CH]O + hydrogen atom ([H])", "enthalpy_of_homolysis_ev": 4.110}
{"bond": "O-H", "radicals_formed": "CC(C)C=CCC[O] + hydrogen atom ([H])", "enthalpy_of_homolysis_ev": 4.601}

## CCOc1ccccn1

{"bond": "C-C", "radicals_formed": "methyl radical ([CH3]) + [CH2]Oc1ccccn1", "enthalpy_of_homolysis_ev": 3.875}
{"bond": "C-O", "radicals_formed": "ethyl radical ([CH2]C) + [O]c1ccccn1", "enthalpy_of_homolysis_ev": 3.285}
{"bond": "C-O", "radicals_formed": "CC[O] + [c]1ccccn1", "enthalpy_of_homolysis_ev": 4.534}
{"bond": "C-H", "radicals_formed": "[CH2]COc1ccccn1 + hydrogen atom ([H])", "enthalpy_of_homolysis_ev": 4.451}
{"bond": "C-H", "radicals_formed": "C[CH]Oc1ccccn1 + hydrogen atom ([H])", "enthalpy_of_homolysis_ev": 4.210}
{"bond": "C-H", "radicals_formed": "CCOc1[c]cccn1 + hydrogen atom ([H])", "enthalpy_of_homolysis_ev": 4.968}
{"bond": "C-H", "radicals_formed": "CCOc1c[c]ccn1 + hydrogen atom ([H])", "enthalpy_of_homolysis_ev": 4.867}
{"bond": "C-H", "radicals_formed": "CCOc1cc[c]cn1 + hydrogen atom ([H])", "enthalpy_of_homolysis_ev": 4.969}
{"bond": "C-H", "radicals_formed": "CCOc1ccc[c]n1 + hydrogen atom ([H])", "enthalpy_of_homolysis_ev": 4.678}

## NC(=O)C1CCN(c2ccccc2)CC1

{"bond": "C-N", "radicals_formed": "amino radical ([NH2]) + O=[C]C1CCN(c2ccccc2)CC1", "enthalpy_of_homolysis_ev": 4.218}
{"bond": "C-C", "radicals_formed": "N[C]=O + [CH]1CCN(c2ccccc2)CC1", "enthalpy_of_homolysis_ev": 3.697}
{"bond": "C-N", "radicals_formed": "NC(=O)C1CC[N]CC1 + phenyl radical ([c]1ccccc1)", "enthalpy_of_homolysis_ev": 4.112}
{"bond": "N-H", "radicals_formed": "[NH]C(=O)C1CCN(c2ccccc2)CC1 + hydrogen atom ([H])", "enthalpy_of_homolysis_ev": 4.802}
{"bond": "C-H", "radicals_formed": "NC(=O)[C]1CCN(c2ccccc2)CC1 + hydrogen atom ([H])", "enthalpy_of_homolysis_ev": 3.963}
{"bond": "C-H", "radicals_formed": "NC(=O)C1[CH]CN(c2ccccc2)CC1 + hydrogen atom ([H])", "enthalpy_of_homolysis_ev": 4.310}
{"bond": "C-H", "radicals_formed": "NC(=O)C1C[CH]N(c2ccccc2)CC1 + hydrogen atom ([H])", "enthalpy_of_homolysis_ev": 3.985}
{"bond": "C-H", "radicals_formed": "NC(=O)C1CCN(c2[c]cccc2)CC1 + hydrogen atom ([H])", "enthalpy_of_homolysis_ev": 4.785}
{"bond": "C-H", "radicals_formed": "NC(=O)C1CCN(c2c[c]ccc2)CC1 + hydrogen atom ([H])", "enthalpy_of_homolysis_ev": 4.816}
{"bond": "C-H", "radicals_formed": "NC(=O)C1CCN(c2cc[c]cc2)CC1 + hydrogen atom ([H])", "enthalpy_of_homolysis_ev": 4.874}

## c1ncc2snnc2n1

{"bond": "C-H", "radicals_formed": "[c]1ncc2snnc2n1 + hydrogen atom ([H])", "enthalpy_of_homolysis_ev": 4.785}
{"bond": "C-H", "radicals_formed": "[c]1ncnc2nnsc12 + hydrogen atom ([H])", "enthalpy_of_homolysis_ev": 4.632}